Reaction enthalpies from bond strengths (computed, gas phase, 298.15 K, bond dissociation enthalpies in kcal/mol, ±0.5 kcal/mol):

NC(=S)Cc1ccc(F)cc1 + chlorine, ClCl -> NC(=S)Cc1ccc(F)c(Cl)c1 + hydrogen chloride, Cl
Broken: C-H in NC(=S)Cc1ccc(F)cc1 115.3, Cl-Cl in chlorine, ClCl 57.8
Formed: C-Cl in NC(=S)Cc1ccc(F)c(Cl)c1 96.5, H-Cl in hydrogen chloride, Cl 103.0
ΔH = 173.1 - 199.5 = -26.4 kcal/mol

NC(=S)Cc1ccco1 + ammonia, N -> NC(N)=S + 2-methylfuran, Cc1ccco1
Broken: C-C in NC(=S)Cc1ccco1 70.2, N-H in ammonia, N 107.2
Formed: C-N in NC(N)=S 93.4, C-H in 2-methylfuran, Cc1ccco1 87.0
ΔH = 177.4 - 180.4 = -3.0 kcal/mol